## Tautomeric equilibria, calculated (isolated molecules, 298.15 K, ±0.4 kcal/mol)

tautomer A: tautomer B; ΔH (A to B) (kcal/mol); ΔG (A to B) (kcal/mol)
CCC1CCN=C(O)C1: CCC1CCNC(=O)C1; -9.3; -9.7
CCC1C=C(O)NCC1: CCC1CCNC(=O)C1; -22.0; -22.2
NC1=NN=CC1NO: Nc1[nH]ncc1NO; -13.5; -14.2
Nc1n[nH]cc1NO: Nc1[nH]ncc1NO; 1.5; 1.4
N=C1NN=CC1NO: Nc1[nH]ncc1NO; -13.1; -13.8
N=c1[nH][nH]cc1NO: Nc1[nH]ncc1NO; -17.5; -18.3
COC(O)(S)C=[N+]([O-])O: COC(O)(S)C[N+](=O)[O-]; -13.3; -13.3
CSCC(C)=[N+]([O-])O: CSCC(C)[N+](=O)[O-]; -9.9; -9.0